**Conformers of CC(C)[C@]1(C(=O)CN2CCCC[C@H]2C#N)CCC[C@H]2CNC[C@H]21, computed (isolated molecules, atoms numbered as in the SMILES, hydrogens last, ±0.4 kJ/mol)**

conformer	shape	ΔE (kJ/mol)
1	C1-C2-C4-C5 68°; C2-C4-C5-O6 -119°; C4-C5-C7-N8 -100°; C5-C7-N8-C9 158°	0.00
2	C1-C2-C4-C5 -48°; C2-C4-C5-O6 81°; C4-C5-C7-N8 179°; C5-C7-N8-C9 72°	1.02
3	C1-C2-C4-C5 64°; C2-C4-C5-O6 -130°; C4-C5-C7-N8 150°; C5-C7-N8-C9 78°	2.82
4	C1-C2-C4-C5 80°; C2-C4-C5-O6 83°; C4-C5-C7-N8 179°; C5-C7-N8-C9 -71°	4.85